Conformers (computed, gas phase, atoms numbered as in the SMILES, hydrogens last, ±0.4 kJ/mol)

**CS(=O)(=O)/C=C/C=N\[C@H]1CO1**

| conformer | shape | relative energy (kJ/mol) |
| --- | --- | --- |
| 1 | C1-S2-C5-C6 108°; C5-C6-C7-N8 177°; C7-N8-C9-C10 -100° | 0.00 |
| 2 | C1-S2-C5-C6 112°; C5-C6-C7-N8 -178°; C7-N8-C9-C10 -103° | 0.03 |
| 3 | C1-S2-C5-C6 -111°; C5-C6-C7-N8 -175°; C7-N8-C9-C10 -93° | 0.50 |
| 4 | C1-S2-C5-C6 -114°; C5-C6-C7-N8 -179°; C7-N8-C9-C10 135° | 4.96 |

**CS(=O)(=O)/C=C\C=N/[C@H]1CO1**

| conformer | shape | relative energy (kJ/mol) |
| --- | --- | --- |
| 1 | C1-S2-C5-C6 92°; C5-C6-C7-N8 -178°; C7-N8-C9-C10 -95° | 0.00 |
| 2 | C1-S2-C5-C6 -77°; C5-C6-C7-N8 170°; C7-N8-C9-C10 -99° | 0.02 |
| 3 | C1-S2-C5-C6 -91°; C5-C6-C7-N8 175°; C7-N8-C9-C10 -103° | 0.02 |

**CS(=O)(=O)/C=C/C=N/C=O**

| conformer | shape | relative energy (kJ/mol) |
| --- | --- | --- |
| 1 | C1-S2-C5-C6 -115°; C5-C6-C7-N8 -179°; C7-N8-C9-O10 -50° | 0.00 |
| 2 | C1-S2-C5-C6 115°; C5-C6-C7-N8 178°; C7-N8-C9-O10 -48° | 1.09 |
| 3 | C1-S2-C5-C6 -117°; C5-C6-C7-N8 -6°; C7-N8-C9-O10 50° | 6.03 |

**CS(=O)(=O)/C=C/C=N\C=O**

| conformer | shape | relative energy (kJ/mol) |
| --- | --- | --- |
| 1 | C1-S2-C5-C6 -111°; C5-C6-C7-N8 -179°; C7-N8-C9-O10 69° | 0.00 |
| 2 | C1-S2-C5-C6 -116°; C5-C6-C7-N8 -177°; C7-N8-C9-O10 -69° | 2.60 |
| 3 | C1-S2-C5-C6 -120°; C5-C6-C7-N8 -46°; C7-N8-C9-O10 79° | 7.13 |